Geometry, computed (isolated molecules, Å, at the energy minimum):

O=C(O)COC(=O)/C=C\Cl, C5H5ClO4:

15
O=C(O)COC(=O)/C=C\Cl
O 2.05 0.52 0.98
O 0.08 0.51 -0.91
O 3.24 -0.99 -0.19
C -3.01 0.57 0.91
H -1.84 1.84 -0.22
C -1.91 0.85 0.21
H 0.99 -1.30 -1.34
C -0.78 -0.06 -0.03
H 1.72 0.17 -2.03
C 2.19 -0.18 0.02
Cl -3.36 -0.92 1.67
H -3.80 1.30 1.04
O -0.61 -1.15 0.45
C 1.24 -0.26 -1.15
H 3.82 -0.89 0.58

Rotational constants (GHz): 2.957, 0.507, 0.480

O=C(O)COC(=O)/C=C/[SiH3], C5H8O4Si:

18
O=C(O)COC(=O)/C=C/[SiH3]
O 1.29 0.55 0.50
H 0.99 -1.74 1.51
Si -0.54 -3.78 1.07
H 0.01 4.79 0.28
C -0.16 3.03 -0.31
C 0.42 0.11 -0.20
O -1.00 2.74 0.49
H -1.09 -3.93 2.43
H 0.07 2.47 -2.35
O 0.41 4.24 -0.41
C 0.19 -2.09 0.86
C -0.21 -1.22 -0.08
H 0.50 -4.81 0.87
H 1.48 2.13 -1.32
C 0.39 2.11 -1.38
H -1.62 -3.95 0.07
H -1.00 -1.45 -0.79
O -0.12 0.80 -1.23

Rotational constants (GHz): 3.771, 0.405, 0.400

O=C(O)COC(=O)/C=C\[SiH3], C5H8O4Si:

18
O=C(O)COC(=O)/C=C\[SiH3]
C 1.46 -0.46 1.74
H 2.46 -0.52 2.15
C 0.63 0.67 -1.62
O 0.50 -2.51 0.90
O 1.60 -0.06 0.39
C 0.45 0.34 -0.19
H -2.78 0.15 -1.25
O -0.60 0.43 0.40
H 0.87 0.25 2.31
O 0.63 -2.16 3.12
H -0.21 1.34 -3.38
H 0.22 -3.04 3.12
C -0.41 1.12 -2.33
H -2.18 2.43 -0.63
C 0.81 -1.82 1.83
Si -2.15 1.40 -1.69
H -2.91 1.92 -2.84
H 1.62 0.52 -2.03

Rotational constants (GHz): 2.569, 0.557, 0.515